# Electron affinities of radicals (computed, isolated molecules, 298.15 K, from a machine-learned potential, ±2 kJ/mol)

| radical | anion | electron affinity (kJ/mol) |
| --- | --- | --- |
| [CH2]C(=O)NCC(C)CCN | [CH2-]C(=O)NCC(C)CCN | 163 |
| CC(=O)[N]CC(C)CCN | CC(=O)[N-]CC(C)CCN | 278 |
| CC(=O)NCC(C)CC[NH] | CC(=O)NCC(C)CC[NH-] | 97 |
| [CH2]C(=O)NCC(C)CCO | [CH2-]C(=O)NCC(C)CCO | 148 |
| CC(=O)[N]CC(C)CCO | CC(=O)[N-]CC(C)CCO | 292 |
| [CH2]C(=O)NCC(C)COC(C)=O | [CH2-]C(=O)NCC(C)COC(C)=O | 159 |
| CC(=O)[N]CC(C)COC(C)=O | CC(=O)[N-]CC(C)COC(C)=O | 272 |
| [CH2]C(=O)OCC(C)CNC(C)=O | [CH2-]C(=O)OCC(C)CNC(C)=O | 230 |
| [CH2]C(=O)NCC(C)CS(C)(=O)=O | [CH2-]C(=O)NCC(C)CS(C)(=O)=O | 193 |
| CC(=O)[N]CC(C)CS(C)(=O)=O | CC(=O)[N-]CC(C)CS(C)(=O)=O | 318 |
| CC(=O)NCC(C)[CH]S(C)(=O)=O | CC(=O)NCC(C)[CH-]S(C)(=O)=O | 231 |
| [CH2]S(=O)(=O)CC(C)CNC(C)=O | [CH2-]S(=O)(=O)CC(C)CNC(C)=O | 255 |